A distorted molecule: calculated positions (Å) and forces (meV/Å, ±9); atoms in the order of the SMILES, hydrogens last

N#CCCC(=O)/C=C\C(=O)O

Energy above the relaxed shape: 3675 meV

N1: at (0.826, -3.838, -1.669); force (-1936, -24840, -356)
C2: at (0.906, -2.822, -1.667); force (2300, 25679, 1216)
C3: at (0.972, -1.332, -1.518); force (-3927, -1862, -467)
C4: at (0.793, -0.805, -0.126); force (3112, -3043, 3675)
C5: at (1.032, 0.657, -0.017); force (-2000, -975, 2772)
O6: at (1.653, 1.261, -0.808); force (1566, 1741, -1967)
C7: at (0.524, 1.341, 1.283); force (-4287, -1961, -3033)
C8: at (-0.821, 1.499, 1.575); force (3761, 531, -68)
C9: at (-1.805, 1.132, 0.569); force (2345, -1572, -3447)
O10: at (-1.543, 0.580, -0.511); force (158, 452, 1494)
O11: at (-2.975, 1.511, 0.825); force (2727, 3586, 7872)
H12: at (1.774, -0.976, -2.077); force (1269, 972, -583)
H13: at (-0.009, -1.054, -1.977); force (941, 308, -403)
H14: at (-0.084, -1.188, 0.510); force (1229, 592, -1491)
H15: at (1.830, -1.333, 0.544); force (-2790, 1669, -1522)
H16: at (1.260, 1.611, 1.902); force (2465, 1314, 2411)
H17: at (-0.980, 2.120, 2.451); force (-870, -395, -122)
H18: at (-3.621, 1.334, 0.307); force (-6062, -2199, -5982)